Distorted molecules, calculated positions (bohr) and forces (hartree/bohr, ±0.00018). Atoms in the order of the SMILES, hydrogens last

C[S@](=O)/N=C\C=C\[Si](C)(C)C

Energy above the relaxed shape: 0.2133 hartree

atom  x (bohr)  y (bohr)  z (bohr)  Fx (hartree/bohr)  Fy (hartree/bohr)  Fz (hartree/bohr)
C1    -5.510    5.344     5.415     -0.0231            0.0531             -0.0012
S2    -2.852    5.750     3.453     0.0027             -0.0436            -0.0691
O3    -3.717    4.591     0.738     0.0202             0.0353             0.0797
N4    -0.958    3.514     5.168     -0.0687            0.0907             0.0177
C5    -0.235    1.660     4.010     0.1043             -0.0865            0.0032
C6    0.251     0.902     1.336     -0.0177            -0.0636            -0.0014
C7    1.658     -1.452    1.097     -0.1096            0.1292             -0.1786
Si8   2.133     -2.750    -2.341    -0.0382            0.0652             -0.0125
C9    0.109     -0.340    -4.769    -0.0155            -0.0949            0.0799
C10   0.856     -5.997    -2.560    -0.0751            0.0903             0.0275
C11   5.456     -2.135    -3.297    -0.0494            -0.3025            -0.0284
H12   -6.857    6.897     4.582     0.0174             -0.0373            0.0159
H13   -5.140    5.896     7.400     0.0035             -0.0058            -0.0128
H14   -6.148    3.440     5.240     -0.0096            -0.0101            -0.0024
H15   1.024     0.519     5.562     -0.0274            0.0086             -0.0417
H16   -1.146    1.799     -0.076    0.0369             -0.0160            0.0172
H17   2.382     -2.052    2.563     0.0734             -0.0631            0.1493
H18   0.096     -1.173    -6.505    0.0092             -0.0102            -0.0532
H19   -1.828    -0.225    -4.167    -0.0141            -0.0091            0.0058
H20   0.672     1.401     -4.439    0.0420             0.0843             -0.0025
H21   -1.261    -5.915    -2.120    0.0265             0.0066             -0.0040
H22   1.572     -6.879    -1.089    0.0418             -0.0632            0.0583
H23   0.908     -6.594    -4.319    0.0160             -0.0445            -0.0798
H24   6.681     -3.434    -2.035    -0.0122            0.0261             -0.0177
H25   6.013     -0.554    -3.383    0.0774             0.2232             -0.0110
H26   5.780     -3.267    -5.475    -0.0108            0.0377             0.0617

C=C[C@H]([SiH3])N/C=C/CC#N

Energy above the relaxed shape: 0.0922 hartree

atom  x (bohr)  y (bohr)  z (bohr)  Fx (hartree/bohr)  Fy (hartree/bohr)  Fz (hartree/bohr)
C1    1.949     3.840     1.289     0.0117             -0.0172            0.0329
C2    0.083     3.748     -0.428    0.0266             -0.0271            0.0588
C3    -1.933    1.719     -0.382    -0.0222            0.0349             -0.0221
Si4   -5.216    3.375     0.297     0.0778             0.0023             0.0368
N5    -1.685    -0.398    1.245     0.0552             -0.0392            -0.1035
C6    0.189     -2.299    0.692     -0.0292            0.0532             -0.0134
C7    1.568     -2.324    -1.433    0.0013             -0.0554            0.0456
C8    3.304     -4.550    -1.932    0.0500             0.0636             -0.0465
C9    3.505     -6.260    0.011     0.0264             -0.1621            0.2232
N10   3.732     -7.728    2.016     -0.0205            0.1233             -0.1716
H11   3.423     5.269     1.514     -0.0093            0.0020             -0.0145
H12   2.220     2.420     2.866     -0.0124            0.0111             -0.0237
H13   0.126     5.226     -1.706    -0.0119            0.0228             -0.0326
H14   -1.962    1.142     -2.366    -0.0093            -0.0104            0.0001
H15   -5.129    3.636     3.104     -0.0040            0.0005             -0.0039
H16   -7.072    1.801     -0.391    -0.0513            -0.0363            -0.0202
H17   -5.169    5.814     -0.776    -0.0044            0.0225             -0.0137
H18   -2.128    -0.186    2.914     -0.0223            0.0106             0.0949
H19   0.300     -3.688    2.083     0.0041             -0.0218            0.0202
H20   1.333     -0.968    -2.760    -0.0004            0.0381             -0.0407
H21   2.949     -5.604    -3.603    -0.0150            -0.0065            -0.0204
H22   5.411     -3.860    -2.408    -0.0408            -0.0090            0.0143